Reaction thermochemistry (calculated, isolated molecules, 298.15 K, ±3 kJ/mol)

{"reaction": "COC(=O)CC(O)CON=O → COC(=O)CC=CON=O + water, O", "reaction_enthalpy_kj_per_mol": 50.3}
{"reaction": "COC(=O)CC(O)CON=O + methane, C → CCON=O + COC(=O)CCO", "reaction_enthalpy_kj_per_mol": 24.3}
{"reaction": "COC(=O)CC(O)CON=O → COC(=O)C=CCON=O + water, O", "reaction_enthalpy_kj_per_mol": 55.8}
{"reaction": "COC(=O)CC(O)CON=O → COC(=O)CC(=O)CON=O + hydrogen, [H][H]", "reaction_enthalpy_kj_per_mol": 85.0}
{"reaction": "COC(=O)CC(O)CS(C)(=O)=O + water, O → methanol, CO + CS(=O)(=O)CC(O)CC(=O)O", "reaction_enthalpy_kj_per_mol": 21.5}
{"reaction": "COC(=O)CC(O)CS(C)(=O)=O + chlorine, ClCl → COC(=O)CC(O)CS(=O)(=O)CCl + hydrogen chloride, Cl", "reaction_enthalpy_kj_per_mol": -97.2}
{"reaction": "COC(=O)CC(O)CS(C)(=O)=O → COC(=O)C=CCS(C)(=O)=O + water, O", "reaction_enthalpy_kj_per_mol": 52.4}
{"reaction": "COC(=O)CC(O)CS(C)(=O)=O + methane, C → CC(O)CS(C)(=O)=O + methyl acetate, COC(C)=O", "reaction_enthalpy_kj_per_mol": 14.8}